Computed positions (nm), relaxed molecules. Atoms in the order of the SMILES, hydrogens last

C#C/C=C/C=C\c1ccc(F)cc1

| atom | x (nm) | y (nm) | z (nm) |
| --- | --- | --- | --- |
| C1 | -0.4814 | 0.1238 | -0.0339 |
| C2 | -0.4039 | 0.0333 | -0.0139 |
| C3 | -0.3152 | -0.0752 | 0.0095 |
| C4 | -0.1816 | -0.0606 | 0.0208 |
| C5 | -0.0935 | -0.1721 | 0.0477 |
| C6 | 0.0412 | -0.1687 | 0.0501 |
| C7 | 0.1278 | -0.0549 | 0.0166 |
| C8 | 0.1006 | 0.0313 | -0.0903 |
| C9 | 0.1850 | 0.1376 | -0.1198 |
| C10 | 0.2974 | 0.1567 | -0.0417 |
| F11 | 0.3794 | 0.2593 | -0.0697 |
| C12 | 0.3294 | 0.0725 | 0.0633 |
| C13 | 0.2444 | -0.0338 | 0.0910 |
| H14 | -0.5489 | 0.2039 | -0.0514 |
| H15 | -0.3595 | -0.1737 | 0.0179 |
| H16 | -0.1390 | 0.0385 | 0.0124 |
| H17 | -0.1419 | -0.2660 | 0.0721 |
| H18 | 0.0928 | -0.2587 | 0.0816 |
| H19 | 0.0144 | 0.0133 | -0.1527 |
| H20 | 0.1653 | 0.2043 | -0.2025 |
| H21 | 0.4190 | 0.0900 | 0.1210 |
| H22 | 0.2682 | -0.1008 | 0.1724 |

Double bonds: C3=C4, C5=C6
Triple bond: C1#C2
Aromatic bonds: C7:C8, C7:C13, C8:C9, C9:C10, C10:C12, C12:C13

N#C[C@@H]1O[C@@H]1C(=O)O

| atom | x (nm) | y (nm) | z (nm) |
| --- | --- | --- | --- |
| N1 | 0.1329 | -0.2208 | 0.1000 |
| C2 | 0.1182 | -0.1069 | 0.0871 |
| C3 | 0.1069 | 0.0365 | 0.0693 |
| O4 | -0.0063 | 0.1001 | 0.1262 |
| C5 | 0.0014 | 0.0955 | -0.0153 |
| C6 | -0.0950 | 0.0090 | -0.0903 |
| O7 | -0.1097 | 0.0189 | -0.2092 |
| O8 | -0.1584 | -0.0784 | -0.0120 |
| H9 | 0.2004 | 0.0902 | 0.0790 |
| H10 | 0.0231 | 0.1891 | -0.0651 |
| H11 | -0.2134 | -0.1331 | -0.0696 |

Double bond: C6=O7
Triple bond: N1#C2